## Enthalpies of isomers, calculated (gas phase, 298.15 K)

### C16H17N5O (±0.3 kcal/mol)

{"isomer": "C=Cc1cccc(/C=N/O)c1/N=N/c1[nH]cc2c1NCCC2", "delta_h_relative_to_the_lowest_isomer_listed_kcal_per_mol": 0.0}
{"isomer": "C=Cc1cccc(/C=N\\O)c1/N=N/c1[nH]cc2c1NCCC2", "delta_h_relative_to_the_lowest_isomer_listed_kcal_per_mol": 2.1}

### C9H13NO (±0.2 kcal/mol)

{"isomer": "C=CC[C@@H]1NC(=O)[C@H]1C1CC1", "delta_h_relative_to_the_lowest_isomer_listed_kcal_per_mol": 0.0}
{"isomer": "C=CC[C@@H]1NC(=O)[C@@H]1C1CC1", "delta_h_relative_to_the_lowest_isomer_listed_kcal_per_mol": 0.5}

### C7H12F2O (±0.2 kcal/mol)

{"isomer": "O[C@H]1CC[C@H](C(F)F)CC1", "delta_h_relative_to_the_lowest_isomer_listed_kcal_per_mol": 0.0}
{"isomer": "O[C@H]1CC[C@@H](C(F)F)CC1", "delta_h_relative_to_the_lowest_isomer_listed_kcal_per_mol": 0.1}

### C7H10N8S (±0.3 kcal/mol)

{"isomer": "CSc1n[nH]c(/C=C(\\CN)c2nn[nH]n2)n1", "delta_h_relative_to_the_lowest_isomer_listed_kcal_per_mol": 0.0}
{"isomer": "CSc1n[nH]c(/C=C(/CN)c2nn[nH]n2)n1", "delta_h_relative_to_the_lowest_isomer_listed_kcal_per_mol": 1.3}

### C14H9N3O2S (±0.9 kcal/mol)

{"isomer": "O=C(Oc1nncc2ccccc12)c1cccnc1S", "delta_h_relative_to_the_lowest_isomer_listed_kcal_per_mol": 0.0}
{"isomer": "C#Cc1ccc2c([C@@H](O)c3nnsn3)cc(O)cc2c1", "delta_h_relative_to_the_lowest_isomer_listed_kcal_per_mol": 37.2}

### C9H8F2O (±0.2 kcal/mol)

{"isomer": "FC(F)/C=C/Oc1ccccc1", "delta_h_relative_to_the_lowest_isomer_listed_kcal_per_mol": 0.0}
{"isomer": "FC(F)/C=C\\Oc1ccccc1", "delta_h_relative_to_the_lowest_isomer_listed_kcal_per_mol": 0.3}

### C10H16O2 (±0.2 kcal/mol)

{"isomer": "CC(C)(C)[C@@H](C=O)/C=C/[C@@H]1CO1", "delta_h_relative_to_the_lowest_isomer_listed_kcal_per_mol": 0.0}
{"isomer": "CC(C)(C)[C@@H](C=O)/C=C/[C@H]1CO1", "delta_h_relative_to_the_lowest_isomer_listed_kcal_per_mol": 0.1}
{"isomer": "CC(C)(C)[C@@H](C=O)/C=C\\[C@@H]1CO1", "delta_h_relative_to_the_lowest_isomer_listed_kcal_per_mol": 1.3}
{"isomer": "CC(C)(C)[C@@H](C=O)/C=C\\[C@H]1CO1", "delta_h_relative_to_the_lowest_isomer_listed_kcal_per_mol": 1.4}

### C11H12O2 (±0.6 kcal/mol)

{"isomer": "O=C(O)C/C=C/Cc1ccccc1", "delta_h_relative_to_the_lowest_isomer_listed_kcal_per_mol": 0.0}
{"isomer": "Cc1ccc(CC(=O)/C=C\\O)cc1", "delta_h_relative_to_the_lowest_isomer_listed_kcal_per_mol": 3.8}
{"isomer": "O=C=C(CCO)Cc1ccccc1", "delta_h_relative_to_the_lowest_isomer_listed_kcal_per_mol": 25.9}